## Computed bond dissociation enthalpy by substituent (isolated molecules, 298.15 K, ±0.6 kcal/mol)

substituent      molecule                     product                               bond dissociation enthalpy (kcal/mol)
isopropyl        CC(=O)OC1CCN(C(C)C)CC1       CC(=O)OC1C[CH]N(C(C)C)CC1 + [H]       91.0
benzyl           CC(=O)OC1CCN(Cc2ccccc2)CC1   CC(=O)OC1C[CH]N(Cc2ccccc2)CC1 + [H]   92.2
cyclopropyl      CC(=O)OC1CCN(C2CC2)CC1       CC(=O)OC1C[CH]N(C2CC2)CC1 + [H]       92.5
methylsulfonyl   CC(=O)OC1CCN(S(C)(=O)=O)CC1  CC(=O)OC1C[CH]N(S(C)(=O)=O)CC1 + [H]  95.0
methoxycarbonyl  COC(=O)N1CCC(OC(C)=O)CC1     COC(=O)N1[CH]CC(OC(C)=O)CC1 + [H]     96.2